# Calculated tautomeric equilibria (gas phase, 298.15 K, ±0.014 to 0.03 eV)

tautomer A                    tautomer B                    ΔH (A to B) (eV)  ΔG (A to B) (eV)
COC(=O)NS(=O)(=O)c1ccccc1C=O  COC(O)=NS(=O)(=O)c1ccccc1C=O  0.245             0.275
Sc1ccnnc1                     S=C1C=CN=NC1                  1.191             1.185
Sc1ccnnc1                     S=c1cc[nH]nc1                 -0.025            -0.005
NCc1ccc(C(=O)O)[nH]1          NCC1=NC(=C(O)O)C=C1           1.129             1.122
NCc1ccc(C(=O)O)[nH]1          NCC1=NC(C(=O)O)C=C1           0.873             0.860
CC(=O)OC1CC(N)CO1             C=C(O)OC1CC(N)CO1             1.075             1.120
O=C(O)c1ccnc(O)c1             O=C(O)c1cc[nH]c(=O)c1         0.038             0.031
O=C(O)C1COC(=O)C1c1ccco1      O=C(O)C1COC(O)=C1c1ccco1      0.727             0.720
O=C(O)C1COC(=O)C1c1ccco1      O=C1OCC(=C(O)O)C1c1ccco1      0.930             0.933
O=C(O)C1COC(=O)C1c1ccco1      OC(O)=C1COC(O)=C1c1ccco1      1.608             1.593